Calculated reaction enthalpies from bond strengths (gas phase, 298.15 K, bond dissociation enthalpies in kJ/mol, from a machine-learned potential, ±1.8 kJ/mol)

C=CCC[N+](=O)[O-] + Cl → O=[N+]([O-])CCCl + C=C: ΔH 46 kJ/mol
  broken: C-C in C=CCC[N+](=O)[O-] 426, Cl-H in Cl 431
  formed: C-Cl in O=[N+]([O-])CCCl 349, C-H in C=C 462

C[N+](=O)[O-] + OO → O=[N+]([O-])CO + O: ΔH -267 kJ/mol
  broken: C-H in C[N+](=O)[O-] 423, O-O in OO 210
  formed: C-O in O=[N+]([O-])CO 404, H-O in O 496

O=[N+]([O-])CB(O)O + [H][H] → CB(O)O + O=[NH+][O-]: ΔH -23 kJ/mol
  broken: C-N in O=[N+]([O-])CB(O)O 249, H-H in [H][H] 435
  formed: C-H in CB(O)O 413, N-H in O=[NH+][O-] 294